# Isomers, calculated (gas phase, 298.15 K)

## C13H20N2O2S (±0.3 kcal/mol)

isomer: enthalpy above the lowest of these (kcal/mol)
CCOCC[C@@H]1CC[C@@H]1Sc1nnccc1OC: 1.3
CCOCC[C@@H]1CC[C@H]1Sc1nnccc1OC: 0.0

## C5H6ClNO3 (±0.2 kcal/mol)

O=C1NC(=O)[C@H](CO)[C@@H]1Cl: 0.7
O=C1NC(=O)[C@@H](CO)[C@@H]1Cl: 0.0

## C12H24N2O2S (±0.3 kcal/mol)

CN(C)[C@@H]1CC[C@H](S(N)(=O)=O)[C@@H]2CCCC[C@@H]21: 10.7
CN(C)[C@@H]1CC[C@@H](S(N)(=O)=O)[C@H]2CCCC[C@@H]21: 9.0
CN(C)[C@@H]1CC[C@H](S(N)(=O)=O)[C@H]2CCCC[C@@H]21: 4.7
CN(C)[C@@H]1CC[C@@H](S(N)(=O)=O)[C@@H]2CCCC[C@H]21: 0.0

## C2H9OPSSi (±0.16 kcal/mol)

C[S@@](=O)[P@@H]C[SiH3]: 1.0
C[S@@](=O)[P@H]C[SiH3]: 0.0

## C8H11F3O3 (±0.2 kcal/mol)

C=C[C@@H](CCO)O/C=C/OC(F)(F)F: 0.9
C=C[C@@H](CCO)O/C=C\OC(F)(F)F: 0.0

## C11H13NO2 (±0.6 kcal/mol)

C=CCNc1cccc(OC(C)=O)c1: 10.0
C=CCNc1cccc(C(=O)OC)c1: 9.4
C=Cc1cccc(NCC(=O)OC)c1: 8.0
O=C(O)CNc1cccc(C2CC2)c1: 6.7
C=Cc1cccc(NCOC(C)=O)c1: 0.3
C=Cc1cccc(NC(=O)CCO)c1: 0.0

## C10H16O2S (±0.2 kcal/mol)

C=CO[C@@H](/C=C\C1CCC1)[S@@](C)=O: 0.4
C=CO[C@@H](/C=C/C1CCC1)[S@@](C)=O: 0.3
C=CO[C@@H](/C=C/C1CCC1)[S@](C)=O: 0.1
C=CO[C@@H](/C=C\C1CCC1)[S@](C)=O: 0.0

## C7H11N3O (±0.5 kcal/mol)

CN(C)[C@@](O)(C#N)CCC#N: 29.0
COc1cnc(N(C)C)nc1: 24.3
COc1ccnc(N(C)C)n1: 9.8
CC(=O)n1cnc(C(C)C)n1: 0.0